Electron affinities of radicals (calculated, isolated molecules, 298.15 K, ±1.9 kJ/mol)

radical           anion              electron affinity (kJ/mol)
NC1CNC([N]O)C1    NC1CNC([N-]O)C1    56
NC1CNC(N[O])C1    NC1CNC(N[O-])C1    77
NC1C[N]CC(O)C1    NC1C[N-]CC(O)C1    123
[NH]C1CNC(NO)C1   [NH-]C1CNC(NO)C1   130
[NH]C1NCCCC1Cl    [NH-]C1NCCCC1Cl    138
[NH]C1CNc2snnc21  [NH-]C1CNc2snnc21  139
NC1[N]CCCC1Cl     NC1[N-]CCCC1Cl     139
NC1C[N]C(NO)C1    NC1C[N-]C(NO)C1    142
[NH]C1CNCC(O)C1   [NH-]C1CNCC(O)C1   168
NC1CNCC([O])C1    NC1CNCC([O-])C1    224
NC1C[N]c2snnc21   NC1C[N-]c2snnc21   226
NC1CSCC1CC[O]     NC1CSCC1CC[O-]     239